Hydrolysis of the C(=O)-O bond with O by substituent (calculated, gas phase, 298.15 K, ±0.7 kcal/mol):

substituent: molecule, product, reaction enthalpy (kcal/mol)
- chloromethyl: C=CC(OC(=O)CCCl)S(C)(=O)=O, C=CC(O)S(C)(=O)=O + O=C(O)CCCl, -1.5
- H: C=CC(OC(C)=O)S(C)(=O)=O, C=CC(O)S(C)(=O)=O + CC(=O)O, -1.2
- carboxy: C=CC(OC(=O)CC(=O)O)S(C)(=O)=O, C=CC(O)S(C)(=O)=O + O=C(O)CC(=O)O, -0.8
- formyl: C=CC(OC(=O)CC=O)S(C)(=O)=O, C=CC(O)S(C)(=O)=O + O=CCC(=O)O, -0.7
- silyl: C=CC(OC(=O)C[SiH3])S(C)(=O)=O, C=CC(O)S(C)(=O)=O + O=C(O)C[SiH3], -0.1
- 2-thienyl: C=CC(OC(=O)Cc1cccs1)S(C)(=O)=O, C=CC(O)S(C)(=O)=O + O=C(O)Cc1cccs1, 1.1